# Geometry (computed, isolated molecules, Å, at the energy minimum)

24
C9H12O3
H 3.289 1.842 -1.239
C -1.995 -1.371 -0.288
H 2.593 1.415 2.996
H -3.525 -2.094 -1.734
C 0.495 0.437 -0.602
C 2.868 1.864 0.858
O 4.093 1.507 1.494
H -2.659 -3.418 -0.831
C -3.285 -1.706 0.432
H 2.587 2.905 0.971
O 1.339 1.435 -0.953
H -3.196 -2.272 1.346
H -1.081 -1.749 0.137
C 2.865 1.000 2.035
H 2.704 -0.059 1.895
H -2.856 0.278 -1.384
O 0.845 -0.533 0.027
C -1.921 -0.071 -0.956
C -2.966 -2.384 -0.857
C 2.696 1.288 -0.516
C -0.856 0.731 -1.107
H 2.986 0.240 -0.520
H -0.961 1.667 -1.635
H -4.059 -0.953 0.432

Structure: O=C(/C=C\C1CC1)OC[C@H]1CO1

24
C12H11N
H 0.492 -3.040 2.951
C 0.432 1.173 -1.529
H -0.632 1.961 0.143
C 0.317 1.450 -0.017
C -0.763 -1.548 2.052
C 1.637 -1.551 1.910
C -3.085 1.191 -1.683
H 2.517 0.062 0.804
C -0.639 0.197 -2.049
C 0.459 -2.135 2.360
C -0.804 -0.384 1.291
H -1.683 -1.992 2.403
N 2.811 0.243 -2.128
C 0.373 0.208 0.832
H 0.319 2.121 -2.057
C 1.761 0.653 -1.867
H 1.115 2.138 0.265
H -1.756 0.071 1.049
H 2.591 -2.001 2.148
H -0.540 -0.757 -1.528
H -0.472 0.009 -3.109
C -1.986 0.727 -1.854
C 1.595 -0.385 1.153
H -4.059 1.588 -1.542

Structure: C#CC[C@H](C#N)Cc1ccccc1

20
C6H10O4
C 0.047 -1.820 0.420
H -1.023 2.638 -1.124
O -0.372 2.668 -1.828
C 0.758 -0.769 1.267
O 0.121 -0.608 2.522
C -1.368 -1.430 0.093
H 0.371 0.056 -1.395
C 0.857 2.193 -1.292
H -0.006 -2.746 0.995
H 1.241 1.358 1.243
H -2.720 -1.711 -1.159
H 1.250 2.880 -0.537
C 0.919 0.560 0.582
H 1.550 2.183 -2.132
H 1.752 -1.154 1.503
O -1.800 -1.984 -1.051
O -2.072 -0.723 0.773
H 0.587 -2.035 -0.499
H -0.797 -0.381 2.329
C 0.706 0.826 -0.707

Structure: O=C(O)C[C@H](O)/C=C/CO

22
C7H7F3N2O3
H 2.373 1.462 1.895
F -2.843 0.416 0.561
H -0.666 -0.850 1.517
F -2.427 2.514 0.810
C -0.111 -0.382 0.704
O 2.140 -1.104 1.330
O 1.252 0.048 -1.566
N 1.508 1.104 1.523
C -0.595 1.060 0.495
H -0.618 1.309 -0.564
H 1.469 -1.983 -3.159
C 0.579 -0.968 -1.531
H 0.235 -2.953 -2.323
N -0.203 -1.235 -0.445
H -0.242 -1.616 -3.377
O 0.433 3.124 1.320
C -1.969 1.298 1.070
C 0.506 -1.955 -2.661
C 1.333 -0.225 1.199
C 0.469 1.936 1.155
H -0.646 -2.130 -0.355
F -1.976 1.130 2.401

Structure: CC(=O)N[C@H]1C(=O)NC(=O)[C@@H]1C(F)(F)F

21
C9H8FNO2
C 1.226 -0.294 -1.141
C -0.242 0.966 0.453
C -1.493 1.184 -0.344
H -1.708 0.523 -1.170
F 3.101 -3.349 -0.738
O -3.779 1.050 0.161
H 2.491 -1.492 -2.419
C 0.668 -0.161 0.129
H -4.470 1.463 0.696
O -2.586 2.671 1.157
C 0.952 -1.116 1.103
H -0.534 2.921 0.010
C -2.648 1.730 0.405
H -0.327 1.220 1.503
C 1.775 -2.200 0.819
H 1.020 0.461 -1.886
C 2.048 -1.372 -1.441
H 0.528 -1.015 2.093
H 2.008 -2.947 1.562
C 2.305 -2.306 -0.453
N -0.336 2.063 -0.498

Structure: O=C(O)[C@H]1N[C@@H]1c1ccc(F)cc1